**Conformers, computed (isolated molecules, atoms numbered as in the SMILES, hydrogens last, ±0.1 kcal/mol)**

**C1CC([C@H]2CO2)=NN1**

| conformer | shape | energy above the lowest (kcal/mol) |
| --- | --- | --- |
| 1 | C2-C3-C4-C5 -149° | 0.00 |
| 2 | C2-C3-C4-C5 -150° | 0.03 |

**C#CNC(=O)c1nc(C(=O)OC#N)no1**

| conformer | shape | energy above the lowest (kcal/mol) |
| --- | --- | --- |
| 1 | C2-N3-C4-O5 0°; N3-C4-C6-N7 0°; N7-C8-C9-O10 1°; C8-C9-O11-C12 -180° | 0.00 |
| 2 | C2-N3-C4-O5 0°; N3-C4-C6-N7 0°; N7-C8-C9-O10 -180°; C8-C9-O11-C12 -180° | 0.67 |
| 3 | C2-N3-C4-O5 0°; N3-C4-C6-N7 -180°; N7-C8-C9-O10 0°; C8-C9-O11-C12 -180° | 3.31 |
| 4 | C2-N3-C4-O5 0°; N3-C4-C6-N7 180°; N7-C8-C9-O10 -180°; C8-C9-O11-C12 -180° | 3.57 |
| 5 | C2-N3-C4-O5 -180°; N3-C4-C6-N7 0°; N7-C8-C9-O10 0°; C8-C9-O11-C12 180° | 4.29 |